## Bond dissociation enthalpies (calculated, isolated molecules, 298.15 K, ±2 kJ/mol)

### O=C(O)c1ccncn1

bond	radicals formed	bond dissociation enthalpy (kJ/mol)
C-H	O=C(O)c1[c]cncn1 + hydrogen atom ([H])	489
O-H	[O]C(=O)c1ccncn1 + hydrogen atom ([H])	474
C-O	O=[C]c1ccncn1 + hydroxyl radical ([OH])	473
C-H	O=C(O)c1ccn[c]n1 + hydrogen atom ([H])	460
C-H	O=C(O)c1c[c]ncn1 + hydrogen atom ([H])	452
C-C	O=[C]O + [c]1ccncn1	419

### CC#CC=S

bond	radicals formed	bond dissociation enthalpy (kJ/mol)
C-C	methyl radical ([CH3]) + [C]#CC=S	516
C-C	[C]#CC + [CH]=S	502
C-H	[CH2]C#CC=S + hydrogen atom ([H])	358
C-H	CC#C[C]=S + hydrogen atom ([H])	355

### FC(F)(F)C1CCCC(Cl)C1

bond	radicals formed	bond dissociation enthalpy (kJ/mol)
C-F	fluorine atom ([F]) + F[C](F)C1CCCC(Cl)C1	535
C-H	FC(F)(F)C1[CH]CCC(Cl)C1 + hydrogen atom ([H])	421
C-C	F[C](F)F + ClC1C[CH]CCC1	419
C-H	FC(F)(F)[C]1CCCC(Cl)C1 + hydrogen atom ([H])	419
C-H	FC(F)(F)C1C[CH]CC(Cl)C1 + hydrogen atom ([H])	417
C-H	FC(F)(F)C1[CH]C(Cl)CCC1 + hydrogen atom ([H])	416
C-H	FC(F)(F)C1CC[CH]C(Cl)C1 + hydrogen atom ([H])	412
C-H	FC(F)(F)C1CCC[C](Cl)C1 + hydrogen atom ([H])	405
C-Cl	FC(F)(F)C1C[CH]CCC1 + chlorine atom ([Cl])	358